Electron affinities of radicals, computed (gas phase, 298.15 K, ±0.5 kcal/mol)

| radical | anion | electron affinity (kcal/mol) |
| --- | --- | --- |
| C=CC[C](N)C(=O)NC | C=CC[C-](N)C(=O)NC | 24.1 |
| C=CCC([NH])C(=O)NC | C=CCC([NH-])C(=O)NC | 37.3 |
| C=CCC(N)C(=O)[N]C | C=CCC(N)C(=O)[N-]C | 66.7 |
| C=CC[N]C(=O)C(N)F | C=CC[N-]C(=O)C(N)F | 73.1 |
| C=CCNC(=O)[C](N)F | C=CCNC(=O)[C-](N)F | 25.0 |
| C=CC[N]C(=O)C(N)N | C=CC[N-]C(=O)C(N)N | 70.5 |
| C=CCNC(=O)[C](N)N | C=CCNC(=O)[C-](N)N | 18.6 |
| C=CCNC(=O)C([NH])N | C=CCNC(=O)C([NH-])N | 39.0 |